Conformers, calculated (gas phase, atoms numbered as in the SMILES, hydrogens last, ±0.4 kJ/mol):

FC(F)/C=C/C=C\C=C\[SiH3]:

{"conformer": "1", "shape": "F1-C2-C4-C5 121°; C4-C5-C6-C7 -180°; C6-C7-C8-C9 180°", "delta_e_kj_per_mol": 0.0}
{"conformer": "2", "shape": "F1-C2-C4-C5 120°; C4-C5-C6-C7 -175°; C6-C7-C8-C9 43°", "delta_e_kj_per_mol": 12.4}
{"conformer": "3", "shape": "F1-C2-C4-C5 120°; C4-C5-C6-C7 41°; C6-C7-C8-C9 -174°", "delta_e_kj_per_mol": 12.4}

CC(C)N1CCC[C@@H]2CCC[C@@H]21:

{"conformer": "1", "shape": "C1-C2-N4-C5 72°; C2 on N4 equatorial; C9 on C8 axial; C11 on C12 equatorial", "delta_e_kj_per_mol": 0.0}
{"conformer": "2", "shape": "C1-C2-N4-C5 -60°; C2 on N4 equatorial; C9 on C8 equatorial; C11 on C12 axial", "delta_e_kj_per_mol": 2.5}
{"conformer": "3", "shape": "C1-C2-N4-C5 -172°; C2 on N4 equatorial; C9 on C8 equatorial; C11 on C12 axial", "delta_e_kj_per_mol": 3.8}
{"conformer": "4", "shape": "C1-C2-N4-C5 73°", "delta_e_kj_per_mol": 8.8}
{"conformer": "5", "shape": "C1-C2-N4-C5 156°; C2 on N4 equatorial; C9 on C8 axial; C11 on C12 equatorial", "delta_e_kj_per_mol": 17.6}

CP(C)[C@@H](O)[C@H](C#N)Cc1cnnc(CCO)c1N:

{"conformer": "1", "shape": "C1-P2-C4-O5 58°; P2-C4-O5-H27 -165°; P2-C4-C6-C7 -172°; C4-C6-C9-C10 56°; C6-C9-C10-C11 -92°; hydrogen bond O17-H···N13 2.10 Å", "delta_e_kj_per_mol": 0.0}
{"conformer": "2", "shape": "C1-P2-C4-O5 61°; P2-C4-O5-H27 59°; P2-C4-C6-C7 -70°; C4-C6-C9-C10 -65°; C6-C9-C10-C11 103°; hydrogen bond O17-H···N13 2.10 Å", "delta_e_kj_per_mol": 1.4}
{"conformer": "3", "shape": "C1-P2-C4-O5 168°; P2-C4-O5-H27 -61°; P2-C4-C6-C7 -59°; C4-C6-C9-C10 -61°; C6-C9-C10-C11 106°; hydrogen bond N19-H···O17 2.04 Å", "delta_e_kj_per_mol": 10.8}
{"conformer": "4", "shape": "C1-P2-C4-O5 60°; P2-C4-O5-H27 -147°; P2-C4-C6-C7 -71°; C4-C6-C9-C10 72°; C6-C9-C10-C11 89°; hydrogen bond O17-H···N13 2.12 Å", "delta_e_kj_per_mol": 13.7}
{"conformer": "5", "shape": "C1-P2-C4-O5 176°; P2-C4-O5-H27 50°; P2-C4-C6-C7 -62°; C4-C6-C9-C10 -171°; C6-C9-C10-C11 87°; hydrogen bond N19-H···O17 1.93 Å", "delta_e_kj_per_mol": 18.4}

C/N=N\COC(C)=O:

{"conformer": "1", "shape": "N2-N3-C4-O5 177°; N3-C4-O5-C6 -79°; C4-O5-C6-C7 175°", "delta_e_kj_per_mol": 0.0}
{"conformer": "2", "shape": "N2-N3-C4-O5 180°; N3-C4-O5-C6 179°; C4-O5-C6-C7 180°", "delta_e_kj_per_mol": 3.8}
{"conformer": "3", "shape": "N2-N3-C4-O5 -62°; N3-C4-O5-C6 -180°; C4-O5-C6-C7 179°", "delta_e_kj_per_mol": 13.3}
{"conformer": "4", "shape": "N2-N3-C4-O5 175°; N3-C4-O5-C6 70°; C4-O5-C6-C7 6°", "delta_e_kj_per_mol": 29.1}